# Calculated geometry (isolated molecules, Å, at the energy minimum)

## C=CCC#CCN(C)C, C8H13N

Rotational constants (GHz): 2.876, 0.796, 0.717

22
C8H13N
C 0.758 -0.532 0.720
H 1.822 2.490 0.646
C 1.381 0.457 0.417
H -3.114 -0.452 1.572
C 2.141 1.644 0.033
H 0.753 0.467 -2.065
H 3.195 1.486 0.273
C -2.033 -0.481 1.695
H 0.275 -2.566 0.494
C 1.309 1.356 -2.329
N -1.491 -1.545 0.869
H -1.386 -0.368 -0.906
H -1.626 0.506 1.436
H 1.273 1.691 -3.355
C -1.800 -1.315 -0.531
C -0.059 -1.708 1.079
H -1.400 -2.131 -1.132
H -1.811 -0.683 2.742
H 2.569 2.906 -1.710
H -2.881 -1.292 -0.658
C 2.019 2.018 -1.420
H 0.107 -1.949 2.129

## CN1CSC[C@@H](/C=C(\NS(=O)(=O)c2cnno2)c2nnco2)C1, C11H14N6O4S2

Rotational constants (GHz): 0.391, 0.149, 0.124

37
C11H14N6O4S2
C -1.703 2.408 -0.498
H 0.618 1.022 1.667
C 1.104 -3.181 0.160
N 0.897 -2.208 -2.964
C 2.288 -0.972 -4.017
O 1.075 -4.303 -0.549
H -2.316 2.034 -1.318
H -1.049 3.190 -0.894
C 0.025 -0.563 -1.371
C -1.540 3.530 1.945
H -2.310 0.996 2.649
H -1.531 0.508 0.496
H -1.836 1.943 4.066
N -0.821 -1.579 -0.837
C -1.461 1.448 3.172
H -2.062 3.960 2.797
C 2.388 -2.835 0.415
S -0.395 -2.351 0.545
O -1.394 -3.326 0.779
N -0.737 2.420 2.367
H 0.719 1.382 -1.416
N 1.839 -2.175 -3.999
H 0.670 2.595 0.860
N 3.166 -3.805 -0.175
C -0.864 1.279 0.115
C 0.876 -1.017 -2.461
H 2.794 -2.007 0.964
H -1.137 -2.254 -1.527
H 3.031 -0.549 -4.667
S -2.837 3.127 0.710
C 0.004 1.827 1.269
H -0.777 0.657 3.470
O 1.731 -0.167 -3.076
N 2.450 -4.665 -0.739
C 0.019 0.705 -0.936
O -0.027 -1.364 1.498
H -0.894 4.290 1.503

## N#C[C@@](O)([SiH3])Cc1ccc(C(F)(F)F)cc1, C10H10F3NOSi

Rotational constants (GHz): 1.261, 0.201, 0.191

26
C10H10F3NOSi
H -1.010 0.720 -1.891
C -1.100 0.616 -0.818
H 0.425 -2.365 -0.509
F -3.328 1.826 3.165
C -2.005 1.368 1.275
O 2.000 0.430 -1.564
F -3.811 2.874 1.345
H -0.078 -1.374 1.724
H -1.466 0.213 3.001
C 2.475 -0.891 0.360
C -0.444 -0.434 -0.172
H 2.350 -1.941 -3.464
C 0.442 -1.367 -0.950
H 2.916 -3.352 -1.580
H 4.343 -1.474 -2.149
H 0.091 -1.443 -1.980
C 1.904 -0.869 -0.997
Si 2.966 -1.985 -2.127
H 1.456 1.032 -1.043
F -2.045 3.400 2.454
C -1.358 0.327 1.933
C -1.878 1.516 -0.101
H -2.389 2.321 -0.608
C -0.582 -0.568 1.210
N 2.927 -0.946 1.425
C -2.803 2.365 2.061

## CC(C)(C)[C@@H](Sc1ccnnc1)c1ccccc1C#N, C16H17N3S

Rotational constants (GHz): 0.408, 0.278, 0.232

37
C16H17N3S
H -0.223 0.647 -1.326
H -3.076 1.362 2.285
C -1.591 0.132 3.236
H -1.888 -0.683 -1.535
H 3.217 -0.084 0.054
C -2.135 0.842 2.180
N -1.386 -4.469 -1.176
C 1.663 1.307 -0.594
S 1.064 -1.346 -1.094
C 0.476 0.298 -0.565
N -2.569 2.153 -1.022
H 0.035 -1.116 3.873
H 2.610 0.503 -2.392
H 2.509 0.871 1.365
H 1.942 3.408 -0.226
H 0.606 -4.133 -0.908
H -3.756 -2.309 -1.653
H 1.184 -1.065 1.701
C 1.140 2.674 -0.148
C -0.389 -0.546 3.059
H 2.931 2.210 -2.082
H 3.620 1.623 0.227
C 0.269 -0.508 1.836
C -2.074 1.600 -0.131
C -0.430 -2.255 -1.198
C -1.467 0.882 0.952
C 2.814 0.894 0.320
C -0.347 -3.651 -1.085
C -0.246 0.216 0.761
C -2.743 -2.652 -1.488
H 0.314 3.008 -0.777
H -2.105 0.096 4.185
C 2.170 1.432 -2.032
N -2.608 -3.968 -1.375
C -1.693 -1.738 -1.413
H 1.358 1.708 -2.707
H 0.801 2.657 0.888

## CP(C)c1cc(SC(=O)[C@@H]2[C@H](NN)N2C=O)cc(C(=O)O)c1, C13H16N3O4PS

Rotational constants (GHz): 0.346, 0.126, 0.101

38
C13H16N3O4PS
C -1.395 3.387 1.156
H -4.126 0.422 0.861
H -4.892 2.544 -0.013
O 4.992 -3.150 0.726
O -3.504 -3.433 1.379
H -1.674 2.961 2.120
O -4.996 -1.778 1.603
H 5.430 -3.016 -1.247
C -1.586 -1.756 0.372
S 0.936 -1.517 -0.631
H -4.147 2.592 1.602
H 3.993 -0.778 1.192
C -2.197 0.973 0.049
C -2.843 -1.265 0.714
C 4.165 -0.376 -0.976
C -0.642 -0.879 -0.155
N 3.833 -1.791 -0.728
H -4.255 -3.909 1.752
H 2.548 0.083 -2.063
P -2.472 2.765 -0.199
C -4.108 2.999 0.591
N 3.532 0.327 -2.020
H 4.044 0.810 -3.873
C -3.143 0.089 0.563
H -4.303 4.070 0.637
H -0.212 1.125 -0.768
H 5.208 -0.111 -0.862
C -3.897 -2.148 1.272
C 3.442 -0.802 0.260
H -1.347 -2.799 0.515
C 4.831 -2.707 -0.382
C -0.952 0.464 -0.335
N 4.200 0.034 -3.247
O 1.579 0.294 1.217
H -1.477 4.473 1.203
H -0.357 3.132 0.946
C 1.981 -0.526 0.437
H 3.812 -0.803 -3.670